## Conformers, computed (gas phase, atoms numbered as in the SMILES, hydrogens last, ±0.1 kcal/mol)

### CC(=O)O[C@@H]1C(=O)NC(=O)[C@@H]1[N+](=O)[O-]

conformer: shape | energy above the lowest (kcal/mol)
1: C1-C2-O4-C5 -178°; C2-O4-C5-C6 -159°; C9-C11-N12-O13 -35° | 0.00
2: C1-C2-O4-C5 177°; C2-O4-C5-C6 39°; C9-C11-N12-O13 -40° | 3.32

### CC(=O)O[C@@H]1C(=O)NC(=O)[C@H]1[N+](=O)[O-]

1: C1-C2-O4-C5 -177°; C2-O4-C5-C6 54°; C9-C11-N12-O13 67° | 0.00
2: C1-C2-O4-C5 177°; C2-O4-C5-C6 -170°; C9-C11-N12-O13 -107° | 1.76
3: C1-C2-O4-C5 175°; C2-O4-C5-C6 -100°; C9-C11-N12-O13 70° | 2.15

### CC(=O)O[C@@H]1C(=O)NC(=O)[C@@H]1c1ccc(F)cc1

1: C1-C2-O4-C5 -175°; C2-O4-C5-C6 -167°; C9-C11-C12-C13 138° | 0.00
2: C1-C2-O4-C5 175°; C2-O4-C5-C6 51°; C9-C11-C12-C13 -21° | 0.73

### CC(=O)O[C@@H]1C(=O)NC(=O)[C@H]1c1ccc(F)cc1

1: C1-C2-O4-C5 -176°; C2-O4-C5-C6 52°; C9-C11-C12-C13 42° | 0.00
2: C1-C2-O4-C5 -176°; C2-O4-C5-C6 52°; C9-C11-C12-C13 161° | 0.31
3: C1-C2-O4-C5 176°; C2-O4-C5-C6 -96°; C9-C11-C12-C13 43° | 0.81
4: C1-C2-O4-C5 179°; C2-O4-C5-C6 -166°; C9-C11-C12-C13 -176° | 0.86

### CC(=O)O[C@@H]1C(=O)NC(=O)[C@H]1c1ccccc1

1: C1-C2-O4-C5 -176°; C2-O4-C5-C6 52°; C9-C11-C12-C13 44° | 0.00
2: C1-C2-O4-C5 174°; C2-O4-C5-C6 -98°; C9-C11-C12-C13 -137° | 0.81
3: C1-C2-O4-C5 178°; C2-O4-C5-C6 -167°; C9-C11-C12-C13 8° | 1.03
4: C1-C2-O4-C5 -5°; C2-O4-C5-C6 -85°; C9-C11-C12-C13 34° | 6.67

### CC(C)(C)[C@@H]1C(=O)NC(=O)[C@@H]1C(F)(F)F

1: C1-C2-C5-C6 -64°; C9-C11-C12-F13 -65° | 0.00
2: C1-C2-C5-C6 58°; C9-C11-C12-F13 -179° | 0.73